Calculated bond lengths and angles of N[C@@H](/N=N/[C@@H]1CCO[C@@]1(S)CO)Nc1scnc1Br (gas phase, atoms numbered as in the SMILES, hydrogens last):

| bond | length (Å) |
| --- | --- |
| N1-C2 | 1.423 |
| C2-N3 | 1.494 |
| N3=N4 | 1.234 |
| N4-C5 | 1.458 |
| C5-C6 | 1.531 |
| C6-C7 | 1.537 |
| C7-O8 | 1.433 |
| O8-C9 | 1.404 |
| C9-S10 | 1.838 |
| C9-C11 | 1.520 |
| C11-O12 | 1.409 |
| C2-N13 | 1.445 |
| N13-C14 | 1.389 |
| C14:S15 | 1.727 |
| S15:C16 | 1.725 |
| C16:N17 | 1.301 |
| N17:C18 | 1.362 |
| C18-Br19 | 1.874 |
| C9-C5 | 1.535 |
| C18:C14 | 1.367 |

| angle | value (degrees) |
| --- | --- |
| N1-C2-N3 | 118.6 |
| N1-C2-N13 | 109.2 |
| N3-C2-N13 | 103.6 |
| C2-N3-N4 | 112.5 |
| N3-N4-C5 | 113.3 |
| N4-C5-C6 | 111.0 |
| N4-C5-C9 | 111.2 |
| C6-C5-C9 | 102.9 |
| C5-C6-C7 | 104.0 |
| C6-C7-O8 | 106.3 |
| C7-O8-C9 | 108.3 |
| O8-C9-S10 | 112.3 |
| O8-C9-C11 | 107.3 |
| O8-C9-C5 | 103.6 |